## Tautomers, calculated (gas phase, 298.15 K, from a machine-learned potential, ±0.6 kcal/mol)

tautomer A: tautomer B; ΔH (A to B) (kcal/mol); ΔG (A to B) (kcal/mol)
C=CC(COc1ccccc1)=NO: C=CC(COc1ccccc1)N=O; 17.6; 16.7